**Calculated conformers (gas phase, atoms numbered as in the SMILES, hydrogens last, ±0.1 kcal/mol)**

CC(=O)O[C@H]1[C@@H]2[C@H](OC(C)=O)[C@H]12:

conformer	shape	energy above the lowest (kcal/mol)
1	C1-C2-O4-C5 177°; C2-O4-C5-C6 100°; C6-C7-O8-C9 90°; C7-O8-C9-C10 -177°	0.00
2	C1-C2-O4-C5 -178°; C2-O4-C5-C6 -171°; C6-C7-O8-C9 -166°; C7-O8-C9-C10 178°	0.00
3	C1-C2-O4-C5 179°; C2-O4-C5-C6 101°; C6-C7-O8-C9 93°; C7-O8-C9-C10 -176°	0.03
4	C1-C2-O4-C5 178°; C2-O4-C5-C6 101°; C6-C7-O8-C9 -166°; C7-O8-C9-C10 179°	0.05

FC(F)(F)[C@@H]1CO[C@@H]2CCCC[C@@H]12:

conformer	shape	energy above the lowest (kcal/mol)
1	F1-C2-C5-C6 178°; O7 on C8 equatorial; C5 on C13 equatorial	0.00
2	F1-C2-C5-C6 177°	5.46

FC(F)(F)[C@@H]1CO[C@@H]2CCCC[C@H]12:

conformer	shape	energy above the lowest (kcal/mol)
1	F1-C2-C5-C6 175°; O7 on C8 axial; C5 on C13 equatorial	0.00
2	F1-C2-C5-C6 -68°	4.32
3	F1-C2-C5-C6 -65°	5.03